Electron affinities of radicals (calculated, isolated molecules, 298.15 K, ±0.5 kcal/mol):

radical: anion | electron affinity (kcal/mol)
CN(C)C(=O)[CH]c1ccccc1: CN(C)C(=O)[CH-]c1ccccc1 | 42.7
[CH2]C(=O)C1CCSC(O)(S)O1: [CH2-]C(=O)C1CCSC(O)(S)O1 | 51.5
CC(=O)C1CCSC(O)([S])O1: CC(=O)C1CCSC(O)([S-])O1 | 69.1